Tautomers, calculated (gas phase, 298.15 K, machine-learned potential, ±3 kJ/mol):

tautomer A                tautomer B                ΔH (A to B) (kJ/mol)  ΔG (A to B) (kJ/mol)
NC(=O)c1csc(-c2ccccc2)n1  N=C(O)c1csc(-c2ccccc2)n1  52                    54